**Enthalpies of homolysis (calculated, isolated molecules, 298.15 K, some bonds left out, ±0.02 eV)**

CC(C)(C)c1cc(C(=O)O)n[nH]1

bond: radicals formed; enthalpy of homolysis (eV)
C-C: methyl radical ([CH3]) + C[C](C)c1cc(C(=O)O)n[nH]1; 3.312
C-C: tert-butyl radical (C[C](C)C) + O=C(O)c1c[c][nH]n1; 4.732
C-C: CC(C)(C)c1c[c]n[nH]1 + O=[C]O; 4.821
C-O: CC(C)(C)c1cc([C]=O)n[nH]1 + hydroxyl radical ([OH]); 4.757
C-H: [CH2]C(C)(C)c1cc(C(=O)O)n[nH]1 + hydrogen atom ([H]); 4.473
C-H: CC(C)(C)c1[c]c(C(=O)O)n[nH]1 + hydrogen atom ([H]); 5.294
O-H: CC(C)(C)c1cc(C([O])=O)n[nH]1 + hydrogen atom ([H]); 4.797
N-H: CC(C)(C)C1=CC(C(=O)O)=N[N]1 + hydrogen atom ([H]); 4.623

CCNCS(C)(=O)=O

C-C: methyl radical ([CH3]) + [CH2]NCS(C)(=O)=O; 3.574
C-N: ethyl radical ([CH2]C) + CS(=O)(=O)C[NH]; 3.648
C-N: CC[NH] + [CH2]S(C)(=O)=O; 3.745
C-S: [CH2]NCC + C[S](=O)=O; 2.826
C-S: CCNC[S](=O)=O + methyl radical ([CH3]); 2.869
C-H: [CH2]CNCS(C)(=O)=O + hydrogen atom ([H]); 4.423
C-H: C[CH]NCS(C)(=O)=O + hydrogen atom ([H]); 4.067
N-H: CC[N]CS(C)(=O)=O + hydrogen atom ([H]); 4.132
C-H: CCN[CH]S(C)(=O)=O + hydrogen atom ([H]); 3.820
C-H: [CH2]S(=O)(=O)CNCC + hydrogen atom ([H]); 4.563

CCOCC(=O)O

C-C: methyl radical ([CH3]) + [CH2]OCC(=O)O; 3.846
C-O: ethyl radical ([CH2]C) + [O]CC(=O)O; 3.776
C-O: CC[O] + [CH2]C(=O)O; 3.449
C-C: [CH2]OCC + O=[C]O; 3.773
C-O: CCOC[C]=O + hydroxyl radical ([OH]); 4.696
C-H: [CH2]COCC(=O)O + hydrogen atom ([H]); 4.468
C-H: C[CH]OCC(=O)O + hydrogen atom ([H]); 4.180
C-H: CCO[CH]C(=O)O + hydrogen atom ([H]); 3.784

COC(=O)CC1CO1

C-O: methyl radical ([CH3]) + [O]C(=O)CC1CO1; 3.837
C-O: methoxy radical (C[O]) + O=[C]CC1CO1; 4.363
C-C: CO[C]=O + [CH2]C1CO1; 3.932
C-C: [CH2]C(=O)OC + [CH]1CO1; 3.978
C-H: [CH2]OC(=O)CC1CO1 + hydrogen atom ([H]); 4.317
C-H: COC(=O)[CH]C1CO1 + hydrogen atom ([H]); 4.018
C-H: COC(=O)C[C]1CO1 + hydrogen atom ([H]); 4.489
C-H: COC(=O)CC1[CH]O1 + hydrogen atom ([H]); 4.497

COCSCO

C-O: methyl radical ([CH3]) + [O]CSCO; 3.578
C-O: methoxy radical (C[O]) + [CH2]SCO; 3.518
C-S: [CH2]OC + OC[S]; 3.173
C-S: COC[S] + [CH2]O; 3.184
C-O: [CH2]SCOC + hydroxyl radical ([OH]); 3.889
C-H: [CH2]OCSCO + hydrogen atom ([H]); 4.245
C-H: CO[CH]SCO + hydrogen atom ([H]); 4.056
C-H: COCS[CH]O + hydrogen atom ([H]); 3.957
O-H: COCSC[O] + hydrogen atom ([H]); 4.579

Oc1nn[nH]n1

C-O: hydroxyl radical ([OH]) + [c]1nn[nH]n1; 5.286
O-H: [O]c1nn[nH]n1 + hydrogen atom ([H]); 4.059
N-H: OC1=N[N]N=N1 + hydrogen atom ([H]); 4.501

C=COCC1CC1

C-O: vinyl radical ([CH]=C) + [O]CC1CC1; 4.362
C-O: C=C[O] + [CH2]C1CC1; 2.749
C-C: [CH2]OC=C + [CH]1CC1; 4.240
C-H: [CH]=COCC1CC1 + hydrogen atom ([H]); 4.891
C-H: C=[C]OCC1CC1 + hydrogen atom ([H]); 4.751
C-H: C=CO[CH]C1CC1 + hydrogen atom ([H]); 4.135
C-H: C=COC[C]1CC1 + hydrogen atom ([H]); 4.672
C-H: C=COCC1[CH]C1 + hydrogen atom ([H]); 4.732

C=CC(C#CC)OC(C)=O

C-C: vinyl radical ([CH]=C) + CC#C[CH]OC(C)=O; 3.801
C-C: C=C[CH]OC(C)=O + [C]#CC; 4.564
C-C: [C]#CC(C=C)OC(C)=O + methyl radical ([CH3]); 5.484
C-O: C=C[CH]C#CC + CC([O])=O; 2.798
C-O: C=CC([O])C#CC + acetyl radical (C[C]=O); 4.351
C-C: C=CC(C#CC)O[C]=O + methyl radical ([CH3]); 4.065
C-H: [CH]=CC(C#CC)OC(C)=O + hydrogen atom ([H]); 4.853
C-H: C=[C]C(C#CC)OC(C)=O + hydrogen atom ([H]); 4.790
C-H: C=C[C](C#CC)OC(C)=O + hydrogen atom ([H]); 3.394
C-H: [CH2]C#CC(C=C)OC(C)=O + hydrogen atom ([H]); 3.964
C-H: [CH2]C(=O)OC(C#CC)C=C + hydrogen atom ([H]); 4.276